Bond strengths of O=P(O)(O)C1CCCCC1 (calculated, gas phase, 298.15 K, from a machine-learned potential, ±0.02 eV)

bond: radicals formed; bond dissociation enthalpy (eV)
O-P: O=[P](O)C1CCCCC1 + hydroxyl radical ([OH]); 5.238
O-H: [O]P(=O)(O)C1CCCCC1 + hydrogen atom ([H]); 4.962
C-H: O=P(O)(O)C1[CH]CCCC1 + hydrogen atom ([H]); 4.332
C-H: O=P(O)(O)C1C[CH]CCC1 + hydrogen atom ([H]); 4.303
C-H: O=P(O)(O)C1CC[CH]CC1 + hydrogen atom ([H]); 4.303
C-H: O=P(O)(O)[C]1CCCCC1 + hydrogen atom ([H]); 4.170
C-P: O=[P](O)O + [CH]1CCCCC1; 3.950